Proton affinities of C#CC1C(=O)NC(=O)C1CF (calculated, isolated molecules, 298.15 K, machine-learned potential, ±0.02 eV):

ion formed                atom  proton affinity (eV)
C#CC1C(=[OH+])NC(=O)C1CF  O     8.490
C#CC1C(=O)NC(=[OH+])C1CF  O     8.449